Proton affinities, calculated (isolated molecules, 298.15 K, ±2 kJ/mol)

CSC1COC(C)C1

| ion formed | atom | proton affinity (kJ/mol) |
| --- | --- | --- |
| C[SH+]C1COC(C)C1 | S | 850 |
| CSC1C[OH+]C(C)C1 | O | 849 |

CSC1COC(CO)C1

| ion formed | atom | proton affinity (kJ/mol) |
| --- | --- | --- |
| CSC1COC(C[OH2+])C1 | O | 871 |
| CSC1C[OH+]C(CO)C1 | O | 855 |
| C[SH+]C1COC(CO)C1 | S | 850 |